Enthalpies of isomers (computed, isolated molecules, 298.15 K, machine-learned potential, ±0.3 kcal/mol)

**C10H12BNO3**

isomer                      ΔH relative to the lowest isomer listed (kcal/mol)
COc1ccc(/C=C/C=N/B(O)O)cc1  0.0
COc1ccc(/C=C/C=N\B(O)O)cc1  1.1
COc1ccc(/C=C\C=N\B(O)O)cc1  3.5
COc1ccc(/C=C\C=N/B(O)O)cc1  4.5

**C13H21F2NO3**

isomer                                                       ΔH relative to the lowest isomer listed (kcal/mol)
CCO[C@@]12O[C@@H](O)NC[C@H]1[C@@H](C(F)F)[C@@H]1CCC[C@@H]12  0.0
CCO[C@@]12O[C@@H](O)NC[C@@H]1[C@H](C(F)F)[C@H]1CCC[C@@H]12   0.8
CCO[C@@]12O[C@@H](O)NC[C@H]1[C@H](C(F)F)[C@@H]1CCC[C@H]12    11.5
CCO[C@@]12O[C@@H](O)NC[C@H]1[C@H](C(F)F)[C@H]1CCC[C@@H]12    13.8

**C6H13N3O2**

isomer                   ΔH relative to the lowest isomer listed (kcal/mol)
CC(=O)NN1CCO[C@@H](N)C1  0.0
CC(=O)N[C@@H]1CN(N)CCO1  1.8

**C18H22N4OS**

isomer                                ΔH relative to the lowest isomer listed (kcal/mol)
O=C(C/C=N/C1CCCSCCC1)Nc1cnnc2ccccc12  0.0
O=C(C/C=N\C1CCCSCCC1)Nc1cnnc2ccccc12  8.7